Proton affinities of CC#CCC(=O)O, computed (gas phase, 298.15 K, machine-learned potential, ±0.4 kcal/mol):

ion formed       atom  proton affinity (kcal/mol)
CC#CCC(O)=[OH+]  O     196.6